# Bonds broken and formed, calculated (gas phase, 298.15 K, bond dissociation enthalpies in kJ/mol, machine-learned potential, ±2 kJ/mol)

O=C(OCC(F)(F)F)c1cccc(F)c1 + Cl → O=C(OC(Cl)C(F)(F)F)c1cccc(F)c1 + [H][H]: ΔH 78.2 kJ/mol
  broken: C-H in O=C(OCC(F)(F)F)c1cccc(F)c1 417.7, Cl-H in Cl 431.1
  formed: C-Cl in O=C(OC(Cl)C(F)(F)F)c1cccc(F)c1 335.2, H-H in [H][H] 435.4

CC(=O)C=C(O)c1ccncc1 + [H][H] → O + CC(=O)C=Cc1ccncc1: ΔH -18.7 kJ/mol
  broken: O-C in CC(=O)C=C(O)c1ccncc1 475.1, H-H in [H][H] 435.4
  formed: O-H in O 496.4, C-H in CC(=O)C=Cc1ccncc1 432.8

C#CC1CC(=O)N(C(=O)O)C1 + N → C#CC1CC(=O)N(C(N)=O)C1 + O: ΔH -13.8 kJ/mol
  broken: C-O in C#CC1CC(=O)N(C(=O)O)C1 476.2, N-H in N 448.6
  formed: C-N in C#CC1CC(=O)N(C(N)=O)C1 442.2, O-H in O 496.4

C=COC(C=C)OC + BrBr → Br + C=CC(OC)OC=CBr: ΔH -40.3 kJ/mol
  broken: H-C in C=COC(C=C)OC 477.5, Br-Br in BrBr 192.5
  formed: H-Br in Br 364.7, C-Br in C=CC(OC)OC=CBr 345.6

CN(C)C(=O)Cc1ccccc1 + C → Cc1ccc(CC(=O)N(C)C)cc1 + [H][H]: ΔH 42.5 kJ/mol
  broken: C-H in CN(C)C(=O)Cc1ccccc1 472.5, C-H in C 438.0
  formed: C-C in Cc1ccc(CC(=O)N(C)C)cc1 432.6, H-H in [H][H] 435.4